Reaction energies (computed, gas phase, 298.15 K, ±0.03 eV):

reaction	heat of reaction (eV)	ΔG (eV)	log10 K
COC(=O)c1cc(Cl)cnc1C(F)F + hydrogen chloride, Cl = COC(=O)c1cccnc1C(F)F + chlorine, ClCl	1.197	1.176	-19.9
COC(=O)c1cccnc1C(F)(F)Cl + hydrogen chloride, Cl = COC(=O)c1cccnc1C(F)F + chlorine, ClCl	1.175	1.136	-19.2
O=C(OCCl)c1cccnc1C(F)F + hydrogen chloride, Cl = COC(=O)c1cccnc1C(F)F + chlorine, ClCl	1.202	1.163	-19.7
COC(=O)c1ccc([N+](=O)[O-])nc1C(F)F + water, O = COC(=O)c1cccnc1C(F)F + nitric acid, O[N+](=O)[O-]	1.153	1.096	-18.5
COC(=O)c1cc(Cl)cnc1NN + hydrogen chloride, Cl = COC(=O)c1cccnc1NN + chlorine, ClCl	1.199	1.182	-20.0
methanol, CO + NNc1ncccc1C(=O)O = COC(=O)c1cccnc1NN + water, O	-0.209	-0.156	2.6
methyl formate, COC=O + Cc1cccnc1NN = COC(=O)c1cccnc1NN + methane, C	-0.496	-0.415	7.0
NNc1ncccc1C(=O)OCCl + hydrogen chloride, Cl = COC(=O)c1cccnc1NN + chlorine, ClCl	1.157	1.138	-19.2
methanol, CO + COc1c(C(=O)O)ccnc1C(N)NCc1cc[nH]c1 = COC(=O)c1ccnc(C(N)NCc2cc[nH]c2)c1OC + water, O	-0.185	-0.146	2.5
CNC(N)c1nccc(C(=O)OC)c1OC + Cc1cc[nH]c1 = COC(=O)c1ccnc(C(N)NCc2cc[nH]c2)c1OC + methane, C	-0.213	-0.064	1.1
COC(=O)c1ccnc(C(N)NCc2c[nH]c(Cl)c2)c1OC + hydrogen chloride, Cl = COC(=O)c1ccnc(C(N)NCc2cc[nH]c2)c1OC + chlorine, ClCl	1.151	1.123	-19.0
COC(=O)c1ccnc(C(N)NC(Cl)c2cc[nH]c2)c1OC + hydrogen chloride, Cl = COC(=O)c1ccnc(C(N)NCc2cc[nH]c2)c1OC + chlorine, ClCl	1.451	1.418	-24.0